Conformers, calculated (isolated molecules, atoms numbered as in the SMILES, hydrogens last, ±0.004 eV):

**c1nnn(CNc2nnsn2)n1**

conformer,shape,ΔE (eV)
1,N3-N4-C5-N6 -123°; N4-C5-N6-C7 73°; C5-N6-C7-N8 -162°,0.000
2,N3-N4-C5-N6 127°; N4-C5-N6-C7 -68°; C5-N6-C7-N8 164°,0.000
3,N3-N4-C5-N6 -95°; N4-C5-N6-C7 -84°; C5-N6-C7-N8 160°,0.023
4,N3-N4-C5-N6 -50°; N4-C5-N6-C7 -69°; C5-N6-C7-N8 166°,0.025
5,N3-N4-C5-N6 94°; N4-C5-N6-C7 81°; C5-N6-C7-N8 29°,0.042

**c1nnn(CO[C@H]2CC[C@@H]3CCC[C@H]3C2)n1**

conformer,shape,ΔE (eV)
1,N3-N4-C5-O6 -96°; N4-C5-O6-C7 68°; C5-O6-C7-C8 134°; O6 on C7 equatorial; C11 on C10 equatorial; C13 on C14 equatorial,0.000
2,N3-N4-C5-O6 98°; N4-C5-O6-C7 -75°; C5-O6-C7-C8 155°; O6 on C7 equatorial; C11 on C10 equatorial; C13 on C14 equatorial,0.002
3,N3-N4-C5-O6 -97°; N4-C5-O6-C7 77°; C5-O6-C7-C8 82°; O6 on C7 equatorial; C11 on C10 equatorial; C13 on C14 equatorial,0.004
4,N3-N4-C5-O6 -86°; N4-C5-O6-C7 -72°; C5-O6-C7-C8 166°; O6 on C7 equatorial; C11 on C10 equatorial; C13 on C14 equatorial,0.020
5,N3-N4-C5-O6 94°; N4-C5-O6-C7 83°; C5-O6-C7-C8 85°; O6 on C7 equatorial; C11 on C10 equatorial; C13 on C14 equatorial,0.024

**c1nnnc2[nH]c(OCC3CCCCC3)nc12**

conformer,shape,ΔE (eV)
1,N6-C7-O8-C9 180°; C7-O8-C9-C10 -180°; O8-C9-C10-C11 174°; C9 on C10 axial,0.000
2,N6-C7-O8-C9 178°; C7-O8-C9-C10 -82°; O8-C9-C10-C11 176°; C9 on C10 axial,0.001
3,N6-C7-O8-C9 179°; C7-O8-C9-C10 -82°; O8-C9-C10-C11 -63°,0.178
4,N6-C7-O8-C9 -180°; C7-O8-C9-C10 -178°; O8-C9-C10-C11 66°,0.186
5,N6-C7-O8-C9 180°; C7-O8-C9-C10 179°; O8-C9-C10-C11 66°,0.186

**c1nnnc2c1C[C@H]1CCCC[C@H]1C2**

conformer,shape,ΔE (eV)
1,differs in other angles,0.000
2,differs in other angles,0.008
3,differs in other angles,0.030

**c1nnnc2c1CC[C@H]1CCCCC[C@H]1CC2**

conformer,shape,ΔE (eV)
1,differs in other angles,0.000
2,differs in other angles,0.067
3,differs in other angles,0.154
4,differs in other angles,0.183
5,differs in other angles,0.184

**c1nnnc2c1CC[C@H]1CCCCC[C@@H]1CC2**

conformer,shape,ΔE (eV)
1,differs in other angles,0.000
2,differs in other angles,0.018
3,differs in other angles,0.204
4,differs in other angles,0.214
5,differs in other angles,0.282